## Calculated electron affinities of radicals (gas phase, 298.15 K, ±0.5 kcal/mol)

{"radical": "CN(C)C1=C[N]C=C1O", "anion": "CN(C)c1c[n-]cc1O", "electron_affinity_kcal_per_mol": 41.9}
{"radical": "CN(C)c1c[nH]cc1[O]", "anion": "CN(C)c1c[nH]cc1[O-]", "electron_affinity_kcal_per_mol": 31.2}